## Calculated enthalpies of homolysis (gas phase, 298.15 K, ±2 kJ/mol)

### O=CCC(=O)CCl

{"bond": "C-C", "radicals_formed": "formyl radical, [CH]=O + [CH2]C(=O)CCl", "enthalpy_of_homolysis_kj_per_mol": 318.2}
{"bond": "C-C", "radicals_formed": "[CH2]C=O + O=[C]CCl", "enthalpy_of_homolysis_kj_per_mol": 317.4}
{"bond": "C-C", "radicals_formed": "O=[C]CC=O + [CH2]Cl", "enthalpy_of_homolysis_kj_per_mol": 338.8}
{"bond": "C-Cl", "radicals_formed": "[CH2]C(=O)CC=O + chlorine atom, [Cl]", "enthalpy_of_homolysis_kj_per_mol": 319.2}
{"bond": "C-H", "radicals_formed": "O=[C]CC(=O)CCl + hydrogen atom, [H]", "enthalpy_of_homolysis_kj_per_mol": 375.1}
{"bond": "C-H", "radicals_formed": "O=C[CH]C(=O)CCl + hydrogen atom, [H]", "enthalpy_of_homolysis_kj_per_mol": 380.0}
{"bond": "C-H", "radicals_formed": "O=CCC(=O)[CH]Cl + hydrogen atom, [H]", "enthalpy_of_homolysis_kj_per_mol": 377.2}

### C#CC(C=O)=CC=C

{"bond": "C-C", "radicals_formed": "[C]#C + C=CC=[C]C=O", "enthalpy_of_homolysis_kj_per_mol": 584.8}
{"bond": "C-C", "radicals_formed": "C#C[C]=CC=C + formyl radical, [CH]=O", "enthalpy_of_homolysis_kj_per_mol": 367.3}
{"bond": "C-C", "radicals_formed": "[CH]=C(C#C)C=O + vinyl radical, [CH]=C", "enthalpy_of_homolysis_kj_per_mol": 505.2}
{"bond": "C-H", "radicals_formed": "[C]#CC(C=O)=CC=C + hydrogen atom, [H]", "enthalpy_of_homolysis_kj_per_mol": 542.3}
{"bond": "C-H", "radicals_formed": "C#CC([C]=O)=CC=C + hydrogen atom, [H]", "enthalpy_of_homolysis_kj_per_mol": 379.0}
{"bond": "C-H", "radicals_formed": "C#CC(=[C]C=C)C=O + hydrogen atom, [H]", "enthalpy_of_homolysis_kj_per_mol": 442.3}
{"bond": "C-H", "radicals_formed": "C#CC(C=O)=C[C]=C + hydrogen atom, [H]", "enthalpy_of_homolysis_kj_per_mol": 401.9}
{"bond": "C-H", "radicals_formed": "[CH]=CC=C(C#C)C=O + hydrogen atom, [H]", "enthalpy_of_homolysis_kj_per_mol": 468.3}

### C#CCC(C=O)=CC=C

{"bond": "C-C", "radicals_formed": "[C]#C + [CH2]C(C=O)=CC=C", "enthalpy_of_homolysis_kj_per_mol": 449.5}
{"bond": "C-C", "radicals_formed": "C#C[CH2] + C=CC=[C]C=O", "enthalpy_of_homolysis_kj_per_mol": 385.3}
{"bond": "C-C", "radicals_formed": "C#CC[C]=CC=C + formyl radical, [CH]=O", "enthalpy_of_homolysis_kj_per_mol": 406.9}
{"bond": "C-C", "radicals_formed": "[CH]=C(C=O)CC#C + vinyl radical, [CH]=C", "enthalpy_of_homolysis_kj_per_mol": 488.8}
{"bond": "C-H", "radicals_formed": "[C]#CCC(C=O)=CC=C + hydrogen atom, [H]", "enthalpy_of_homolysis_kj_per_mol": 558.2}
{"bond": "C-H", "radicals_formed": "C#C[CH]C(C=O)=CC=C + hydrogen atom, [H]", "enthalpy_of_homolysis_kj_per_mol": 326.9}
{"bond": "C-H", "radicals_formed": "C#CCC([C]=O)=CC=C + hydrogen atom, [H]", "enthalpy_of_homolysis_kj_per_mol": 377.4}
{"bond": "C-H", "radicals_formed": "C#CCC(=[C]C=C)C=O + hydrogen atom, [H]", "enthalpy_of_homolysis_kj_per_mol": 426.7}
{"bond": "C-H", "radicals_formed": "C#CCC(C=O)=C[C]=C + hydrogen atom, [H]", "enthalpy_of_homolysis_kj_per_mol": 405.8}
{"bond": "C-H", "radicals_formed": "[CH]=CC=C(C=O)CC#C + hydrogen atom, [H]", "enthalpy_of_homolysis_kj_per_mol": 468.4}

### C=CC=C(C#N)C(=O)F

{"bond": "C-C", "radicals_formed": "vinyl radical, [CH]=C + [CH]=C(C#N)C(=O)F", "enthalpy_of_homolysis_kj_per_mol": 514.4}
{"bond": "C-C", "radicals_formed": "C=CC=[C]C(=O)F + [C]#N", "enthalpy_of_homolysis_kj_per_mol": 549.1}
{"bond": "C-C", "radicals_formed": "C=CC=[C]C#N + O=[C]F", "enthalpy_of_homolysis_kj_per_mol": 422.1}
{"bond": "C-F", "radicals_formed": "C=CC=C([C]=O)C#N + fluorine atom, [F]", "enthalpy_of_homolysis_kj_per_mol": 500.8}
{"bond": "C-H", "radicals_formed": "[CH]=CC=C(C#N)C(=O)F + hydrogen atom, [H]", "enthalpy_of_homolysis_kj_per_mol": 470.3}
{"bond": "C-H", "radicals_formed": "C=[C]C=C(C#N)C(=O)F + hydrogen atom, [H]", "enthalpy_of_homolysis_kj_per_mol": 406.8}
{"bond": "C-H", "radicals_formed": "C=C[C]=C(C#N)C(=O)F + hydrogen atom, [H]", "enthalpy_of_homolysis_kj_per_mol": 446.9}

### C=CC=C(C)C=O

{"bond": "C-C", "radicals_formed": "vinyl radical, [CH]=C + [CH]=C(C)C=O", "enthalpy_of_homolysis_kj_per_mol": 491.1}
{"bond": "C-C", "radicals_formed": "C=CC=[C]C=O + methyl radical, [CH3]", "enthalpy_of_homolysis_kj_per_mol": 439.6}
{"bond": "C-C", "radicals_formed": "C=CC=[C]C + formyl radical, [CH]=O", "enthalpy_of_homolysis_kj_per_mol": 404.8}
{"bond": "C-H", "radicals_formed": "[CH]=CC=C(C)C=O + hydrogen atom, [H]", "enthalpy_of_homolysis_kj_per_mol": 468.5}
{"bond": "C-H", "radicals_formed": "C=[C]C=C(C)C=O + hydrogen atom, [H]", "enthalpy_of_homolysis_kj_per_mol": 404.3}
{"bond": "C-H", "radicals_formed": "C=C[C]=C(C)C=O + hydrogen atom, [H]", "enthalpy_of_homolysis_kj_per_mol": 429.5}
{"bond": "C-H", "radicals_formed": "[CH2]C(C=O)=CC=C + hydrogen atom, [H]", "enthalpy_of_homolysis_kj_per_mol": 358.7}
{"bond": "C-H", "radicals_formed": "C=CC=C(C)[C]=O + hydrogen atom, [H]", "enthalpy_of_homolysis_kj_per_mol": 381.0}

### C=CC=C(C=O)B(O)O

{"bond": "C-C", "radicals_formed": "vinyl radical, [CH]=C + [CH]=C(C=O)B(O)O", "enthalpy_of_homolysis_kj_per_mol": 486.9}
{"bond": "C-C", "radicals_formed": "C=CC=[C]B(O)O + formyl radical, [CH]=O", "enthalpy_of_homolysis_kj_per_mol": 406.4}
{"bond": "C-B", "radicals_formed": "C=CC=[C]C=O + O[B]O", "enthalpy_of_homolysis_kj_per_mol": 515.6}
{"bond": "B-O", "radicals_formed": "C=CC=C([B]O)C=O + hydroxyl radical, [OH]", "enthalpy_of_homolysis_kj_per_mol": 629.2}
{"bond": "C-H", "radicals_formed": "[CH]=CC=C(C=O)B(O)O + hydrogen atom, [H]", "enthalpy_of_homolysis_kj_per_mol": 467.9}
{"bond": "C-H", "radicals_formed": "C=[C]C=C(C=O)B(O)O + hydrogen atom, [H]", "enthalpy_of_homolysis_kj_per_mol": 408.7}
{"bond": "C-H", "radicals_formed": "C=C[C]=C(C=O)B(O)O + hydrogen atom, [H]", "enthalpy_of_homolysis_kj_per_mol": 425.2}
{"bond": "C-H", "radicals_formed": "C=CC=C([C]=O)B(O)O + hydrogen atom, [H]", "enthalpy_of_homolysis_kj_per_mol": 354.9}
{"bond": "O-H", "radicals_formed": "C=CC=C(C=O)B([O])O + hydrogen atom, [H]", "enthalpy_of_homolysis_kj_per_mol": 489.2}

### C=CC=C(C=O)C(C)=O

{"bond": "C-C", "radicals_formed": "vinyl radical, [CH]=C + [CH]=C(C=O)C(C)=O", "enthalpy_of_homolysis_kj_per_mol": 489.3}
{"bond": "C-C", "radicals_formed": "C=CC=[C]C(C)=O + formyl radical, [CH]=O", "enthalpy_of_homolysis_kj_per_mol": 396.6}
{"bond": "C-C", "radicals_formed": "C=CC=[C]C=O + acetyl radical, C[C]=O", "enthalpy_of_homolysis_kj_per_mol": 398.4}
{"bond": "C-C", "radicals_formed": "C=CC=C([C]=O)C=O + methyl radical, [CH3]", "enthalpy_of_homolysis_kj_per_mol": 350.2}
{"bond": "C-H", "radicals_formed": "[CH]=CC=C(C=O)C(C)=O + hydrogen atom, [H]", "enthalpy_of_homolysis_kj_per_mol": 467.9}
{"bond": "C-H", "radicals_formed": "C=[C]C=C(C=O)C(C)=O + hydrogen atom, [H]", "enthalpy_of_homolysis_kj_per_mol": 399.9}
{"bond": "C-H", "radicals_formed": "C=C[C]=C(C=O)C(C)=O + hydrogen atom, [H]", "enthalpy_of_homolysis_kj_per_mol": 426.3}
{"bond": "C-H", "radicals_formed": "C=CC=C([C]=O)C(C)=O + hydrogen atom, [H]", "enthalpy_of_homolysis_kj_per_mol": 372.6}
{"bond": "C-H", "radicals_formed": "[CH2]C(=O)C(C=O)=CC=C + hydrogen atom, [H]", "enthalpy_of_homolysis_kj_per_mol": 405.2}

### C=CC=C(C=O)C(C)C

{"bond": "C-C", "radicals_formed": "vinyl radical, [CH]=C + [CH]=C(C=O)C(C)C", "enthalpy_of_homolysis_kj_per_mol": 485.7}
{"bond": "C-C", "radicals_formed": "C=CC=[C]C(C)C + formyl radical, [CH]=O", "enthalpy_of_homolysis_kj_per_mol": 399.0}
{"bond": "C-C", "radicals_formed": "C=CC=[C]C=O + isopropyl radical, C[CH]C", "enthalpy_of_homolysis_kj_per_mol": 423.2}
{"bond": "C-C", "radicals_formed": "C=CC=C([CH]C)C=O + methyl radical, [CH3]", "enthalpy_of_homolysis_kj_per_mol": 301.5}
{"bond": "C-H", "radicals_formed": "[CH]=CC=C(C=O)C(C)C + hydrogen atom, [H]", "enthalpy_of_homolysis_kj_per_mol": 471.1}
{"bond": "C-H", "radicals_formed": "C=[C]C=C(C=O)C(C)C + hydrogen atom, [H]", "enthalpy_of_homolysis_kj_per_mol": 403.1}
{"bond": "C-H", "radicals_formed": "C=C[C]=C(C=O)C(C)C + hydrogen atom, [H]", "enthalpy_of_homolysis_kj_per_mol": 420.7}
{"bond": "C-H", "radicals_formed": "C=CC=C([C]=O)C(C)C + hydrogen atom, [H]", "enthalpy_of_homolysis_kj_per_mol": 377.1}
{"bond": "C-H", "radicals_formed": "C=CC=C(C=O)[C](C)C + hydrogen atom, [H]", "enthalpy_of_homolysis_kj_per_mol": 352.2}
{"bond": "C-H", "radicals_formed": "[CH2]C(C)C(C=O)=CC=C + hydrogen atom, [H]", "enthalpy_of_homolysis_kj_per_mol": 423.3}